Electron affinities of radicals (calculated, isolated molecules, 298.15 K, ±3 kJ/mol)

radical: anion; electron affinity (kJ/mol)
N#CC[C](O)C(=O)Cc1ccc(Cl)cc1: N#CC[C-](O)C(=O)Cc1ccc(Cl)cc1; 208.5
C=CC[CH]S(=O)(=O)O: C=CC[CH-]S(=O)(=O)O; 215.7
N#C[CH]C(O)C(=O)Cc1ccc(Cl)cc1: N#C[CH-]C(O)C(=O)Cc1ccc(Cl)cc1; 230.9
N#CCC(O)C(=O)[CH]c1ccc(Cl)cc1: N#CCC(O)C(=O)[CH-]c1ccc(Cl)cc1; 286.9
N#CCC([O])C(=O)Cc1ccc(Cl)cc1: N#CCC([O-])C(=O)Cc1ccc(Cl)cc1; 315.8
[C]#CCOc1cccc(C(C)(C)C)c1: [C-]#CCOc1cccc(C(C)(C)C)c1; 329.7
C=CCCS([O])(=O)=O: C=CCCS(=O)(=O)[O-]; 441.0